Computed geometry and vibrations (gas phase, Å, at the energy minimum):

**CSc1ccnc(N(C)COCN2CC[C@@H](N(C)C)CSC2)n1, C15H27N5OS2**

Frequencies (harmonic, cm-1): 12, 25, 32, 51, 58, 66, 90, 101, 115, 121, 139, 154, 167, 171, 176, 194, 214, 233, 246, 254, 255, 260, 270, 288, 322, 350, 366, 379, 395, 417, 426, 434, 445, 465, 472, 490, 547, 553, 593, 650, 672, 711, 744, 757, 786, 800, 809, 812, 832, 854, 862, 890, 933, 952, 968, 986, 990, 991, 999, 1010, 1020, 1042, 1061, 1066, 1077, 1110, 1114, 1115, 1120, 1126, 1151, 1155, 1175, 1186, 1188, 1216, 1222, 1233, 1257, 1261, 1273, 1276, 1285, 1307, 1314, 1334, 1337, 1357, 1360, 1372, 1376, 1382, 1404, 1407, 1416, 1439, 1445, 1450, 1460, 1463, 1467, 1471, 1484, 1484, 1487, 1490, 1493, 1497, 1500, 1505, 1509, 1514, 1517, 1527, 1546, 1588, 1615, 2939, 2950, 2955, 2970, 3020, 3030, 3036, 3042, 3044, 3050, 3055, 3068, 3076, 3083, 3089, 3092, 3100, 3104, 3114, 3117, 3128, 3156, 3159, 3159, 3163, 3172, 3220
Zero-point energy: 1121.4 kJ/mol
Entropy at 298.15 K (vibrations below 60 cm^-1 counted as 60): 693.1 J/(mol K)
Rotational constants (GHz): 0.325, 0.139, 0.123

50
C15H27N5OS2
C -2.997 4.298 -1.034
H -3.360 3.361 -3.449
H -1.345 2.722 0.087
H 3.661 -4.418 -0.266
N -2.378 3.133 -1.636
H 0.704 -4.209 1.582
H 1.564 -0.229 3.958
H -3.987 4.099 -0.598
C 2.598 -4.220 -0.347
C -0.113 -1.977 -0.637
C -3.073 1.476 0.107
H -0.808 -2.156 -1.469
O -0.106 -3.197 0.070
H 0.758 1.360 3.932
H 0.877 -1.758 -1.044
H -2.350 4.694 -0.252
H 0.089 1.085 0.589
H -3.122 5.066 -1.796
H -1.483 0.432 -1.910
N -0.510 -0.872 0.202
H 4.829 1.220 0.663
S -2.579 0.400 1.476
H 2.381 -3.935 -1.378
C -1.923 2.151 -0.646
H -2.551 -1.089 -0.361
S 2.617 1.373 2.510
C 2.923 -2.016 0.620
C 4.284 0.289 0.655
C 1.221 0.585 3.326
N 3.977 -1.929 -0.197
C 3.164 0.076 1.471
H 0.731 -2.429 1.806
H -3.715 2.229 0.565
C 0.869 -3.245 1.105
H 0.930 0.273 -0.705
C -1.920 -0.981 0.534
C -0.058 0.432 -0.273
N 2.499 -1.065 1.475
H 5.506 -0.696 -0.801
N 2.212 -3.187 0.597
H 0.514 0.210 2.592
C 4.646 -0.770 -0.148
H -2.062 -1.875 1.138
H -0.320 1.744 -1.961
H 2.033 -5.118 -0.107
C -0.952 1.160 -1.290
C -3.221 2.595 -2.688
H -3.690 0.883 -0.570
H -2.741 1.740 -3.159
H -4.218 2.288 -2.339

**O=C(O)[C@@H](NOC(F)(F)F)c1ccc(Cl)cc1, C9H7ClF3NO3**

Frequencies (harmonic, cm-1): 26, 34, 41, 51, 60, 94, 128, 147, 184, 230, 259, 304, 340, 356, 415, 416, 438, 484, 500, 539, 588, 610, 629, 636, 672, 686, 696, 736, 765, 841, 850, 867, 874, 917, 960, 975, 991, 1037, 1081, 1122, 1125, 1158, 1184, 1203, 1220, 1235, 1264, 1283, 1291, 1318, 1329, 1351, 1416, 1445, 1510, 1532, 1622, 1647, 1818, 3122, 3187, 3190, 3215, 3216, 3477, 3764
Zero-point energy: 422.9 kJ/mol
Entropy at 298.15 K (vibrations below 60 cm^-1 counted as 60): 532.2 J/(mol K)
Rotational constants (GHz): 0.777, 0.189, 0.168

24
C9H7ClF3NO3
Cl 3.306 -0.358 4.017
H -2.482 2.819 0.016
O -1.097 -0.227 -2.659
C 0.256 0.062 0.731
N -0.118 -0.356 -1.603
H 1.016 -1.909 3.394
C -1.362 -1.464 -3.149
O -2.286 1.883 0.150
C 2.136 -0.198 2.755
F -0.296 -2.043 -3.684
H -1.613 -0.458 -0.174
F -1.841 -2.286 -2.217
C -1.196 1.603 -0.575
H 3.075 1.540 1.926
O -0.618 2.405 -1.260
C 2.256 0.841 1.842
H 0.594 0.308 -1.896
C 0.157 -0.975 1.655
H -0.655 -1.686 1.578
C 1.091 -1.109 2.673
H 1.394 1.785 0.127
C -0.748 0.162 -0.394
C 1.311 0.969 0.832
F -2.279 -1.308 -4.086

**CC(=O)O/C=C/OCS, C5H8O3S**

Frequencies (harmonic, cm-1): 21, 49, 64, 98, 153, 193, 222, 278, 333, 374, 407, 459, 600, 608, 675, 724, 796, 811, 922, 946, 981, 1015, 1071, 1078, 1155, 1220, 1277, 1290, 1318, 1343, 1366, 1412, 1481, 1488, 1488, 1725, 1808, 2716, 3067, 3069, 3143, 3155, 3185, 3225, 3254
Zero-point energy: 335.3 kJ/mol
Entropy at 298.15 K (vibrations below 60 cm^-1 counted as 60): 430.9 J/(mol K)
Rotational constants (GHz): 2.838, 0.614, 0.530

17
C5H8O3S
H -1.451 3.742 0.700
H 0.985 -3.015 -2.008
H 2.287 -3.357 -0.837
O -1.945 1.902 0.101
C -0.264 0.218 -0.234
C -0.992 2.759 0.690
O 2.038 -1.010 0.170
H -0.080 2.791 0.095
C 1.273 -2.994 -0.961
O -0.039 -1.069 -0.703
H -2.322 0.058 -0.645
C 1.178 -1.599 -0.427
H 0.258 1.399 2.207
H 0.610 0.737 0.121
C -1.515 0.672 -0.276
H 0.583 -3.633 -0.413
S -0.604 2.399 2.419

**CC(=O)O/C=C\OCS, C5H8O3S**

Frequencies (harmonic, cm-1): 14, 36, 65, 82, 112, 154, 241, 253, 299, 403, 461, 530, 605, 636, 700, 715, 741, 815, 884, 919, 996, 1027, 1071, 1082, 1126, 1138, 1257, 1278, 1321, 1353, 1403, 1418, 1480, 1487, 1489, 1752, 1816, 2710, 3055, 3068, 3143, 3162, 3185, 3203, 3263
Zero-point energy: 334.7 kJ/mol
Entropy at 298.15 K (vibrations below 60 cm^-1 counted as 60): 435.2 J/(mol K)
Rotational constants (GHz): 4.872, 0.454, 0.431

17
C5H8O3S
S -2.207 -0.190 3.471
O 0.471 -0.124 -1.051
H 1.529 0.217 -4.124
C 0.931 0.492 -3.263
H 0.028 -1.284 2.037
H -0.123 0.512 -3.531
H -3.242 0.178 2.708
C 0.557 -0.963 0.039
H 1.202 1.485 -2.912
H 1.086 -1.890 -0.096
H -1.371 1.908 2.639
H -0.107 0.848 3.299
C -0.011 -0.616 1.189
C -0.997 0.891 2.669
C 1.144 -0.507 -2.169
O 1.801 -1.509 -2.240
O -0.692 0.554 1.336

**C=C[C@@H](S/C=C/[N+](=O)[O-])C(C)(C)C, C9H15NO2S**

Frequencies (harmonic, cm-1): 30, 32, 51, 65, 109, 125, 173, 212, 223, 230, 238, 261, 270, 300, 310, 346, 352, 387, 413, 440, 506, 534, 647, 698, 737, 769, 811, 830, 899, 913, 947, 952, 955, 955, 966, 987, 996, 1018, 1046, 1056, 1154, 1192, 1223, 1256, 1267, 1279, 1291, 1317, 1338, 1379, 1406, 1410, 1436, 1462, 1487, 1490, 1490, 1512, 1513, 1523, 1567, 1645, 1681, 3030, 3032, 3037, 3050, 3104, 3108, 3111, 3116, 3119, 3122, 3143, 3166, 3185, 3240, 3257
Zero-point energy: 603.6 kJ/mol
Entropy at 298.15 K (vibrations below 60 cm^-1 counted as 60): 517.6 J/(mol K)
Rotational constants (GHz): 1.467, 0.317, 0.284

28
C9H15NO2S
H -1.111 -3.347 -0.044
O -0.054 -0.089 -5.901
H 1.446 -0.847 2.527
S -0.315 1.040 -1.069
H 1.145 -0.460 0.086
H -1.852 -1.076 0.436
C 0.153 0.655 1.633
C -0.025 0.017 -2.426
H 1.034 2.486 0.834
H 0.598 0.180 3.687
C -0.408 -2.528 -0.013
C -0.803 -1.284 0.258
N 0.104 -0.520 -4.763
H -1.139 1.806 2.910
O 0.450 -1.662 -4.491
C -1.194 1.304 1.944
H -0.270 -1.107 2.843
C 0.500 -0.345 2.737
H 2.213 1.284 1.363
H 0.252 -1.013 -2.235
C 0.128 -0.118 0.291
H -1.468 2.050 1.198
H 1.310 2.223 2.555
C -0.146 0.420 -3.693
H -0.426 1.396 -4.049
H -1.995 0.567 2.000
C 1.241 1.727 1.587
H 0.632 -2.758 -0.206

**CN(C)c1cnnc(CO[C@@H]2[C@@H](C#N)[C@H]2C(F)(F)F)c1C=O, C13H13F3N4O2**

Frequencies (harmonic, cm-1): 16, 36, 44, 58, 74, 90, 101, 116, 119, 138, 152, 173, 196, 212, 227, 251, 259, 276, 300, 334, 354, 367, 372, 395, 405, 408, 475, 488, 511, 535, 540, 550, 574, 607, 614, 687, 717, 754, 798, 806, 847, 889, 906, 921, 936, 950, 1002, 1019, 1024, 1066, 1072, 1084, 1094, 1105, 1128, 1135, 1158, 1164, 1190, 1211, 1216, 1228, 1234, 1238, 1265, 1298, 1307, 1337, 1376, 1400, 1412, 1418, 1432, 1458, 1469, 1484, 1494, 1503, 1510, 1514, 1517, 1537, 1572, 1607, 1740, 2289, 2957, 3014, 3036, 3097, 3101, 3108, 3145, 3162, 3163, 3164, 3189, 3206, 3212
Zero-point energy: 678.5 kJ/mol
Entropy at 298.15 K (vibrations below 60 cm^-1 counted as 60): 623.0 J/(mol K)
Rotational constants (GHz): 0.475, 0.198, 0.179

35
C13H13F3N4O2
H 2.610 1.795 0.162
C 1.274 -0.554 -0.227
C -0.055 2.401 0.228
F -3.420 3.595 1.038
H -0.238 -1.557 1.679
N 0.674 -0.726 -2.916
H 2.189 -1.514 1.492
N 0.353 -2.790 0.076
F -1.997 2.554 2.277
C -2.120 3.486 1.328
C -0.178 -2.610 1.424
H -1.091 -3.983 -0.918
C -1.906 0.631 0.160
O 1.937 0.445 1.856
H 0.605 -4.298 -1.359
H 0.014 -2.610 -2.595
H -1.196 -3.000 1.460
N 1.173 0.414 -2.435
C 1.826 -0.532 1.147
C 0.678 -1.728 -0.716
C 2.017 1.850 -0.748
N -2.376 -0.322 0.619
C -1.257 1.757 -0.451
H 0.434 -3.133 2.159
C -1.319 3.165 0.110
C -0.064 -4.034 -0.545
C 1.468 0.499 -1.139
C 0.438 -1.744 -2.110
F -1.730 4.651 1.854
H -1.198 1.709 -1.529
H -0.010 -4.819 0.206
H -1.343 3.946 -0.636
O 0.975 2.822 -0.583
H 2.616 2.225 -1.572
H 0.217 2.011 1.202